## Conformers (computed, gas phase, atoms numbered as in the SMILES, hydrogens last, from a machine-learned potential, ±0.1 kcal/mol)

### O=C(Nc1ccc2nc[nH]c2c1)c1ccccc1

conformer: shape | relative energy (kcal/mol)
- 1: O1-C2-N3-C4 -1°; C2-N3-C4-C5 170°; O1-C2-C13-C14 -28° | 0.00
- 2: O1-C2-N3-C4 0°; C2-N3-C4-C5 15°; O1-C2-C13-C14 -153° | 2.12
- 3: O1-C2-N3-C4 -159°; C2-N3-C4-C5 -143°; O1-C2-C13-C14 -142° | 3.61
- 4: O1-C2-N3-C4 -158°; C2-N3-C4-C5 39°; O1-C2-C13-C14 -142° | 4.17

### CSc1c(C=O)cc(OCC(F)F)c(C#CCN)c1NO

- 1: C1-S2-C3-C4 -95°; C3-C4-C5-O6 179°; C7-C8-O9-C10 2°; C8-O9-C10-C11 179°; O9-C10-C11-F12 175° | 0.00
- 2: C1-S2-C3-C4 101°; C3-C4-C5-O6 -178°; C7-C8-O9-C10 0°; C8-O9-C10-C11 -81°; O9-C10-C11-F12 177°; hydrogen bond O21-H···N18 2.16 Å | 0.27
- 3: C1-S2-C3-C4 -101°; C3-C4-C5-O6 179°; C7-C8-O9-C10 -1°; C8-O9-C10-C11 -180°; O9-C10-C11-F12 -60° | 0.91
- 4: C1-S2-C3-C4 -103°; C3-C4-C5-O6 179°; C7-C8-O9-C10 0°; C8-O9-C10-C11 -180°; O9-C10-C11-F12 -69° | 1.05
- 5: C1-S2-C3-C4 -102°; C3-C4-C5-O6 178°; C7-C8-O9-C10 -1°; C8-O9-C10-C11 -177°; O9-C10-C11-F12 72° | 1.61

### CC(=O)O[C@H]1C[C@H]1/C=C\c1ccc(C#N)cc1

- 1: C1-C2-O4-C5 177°; C2-O4-C5-C6 -156°; C6-C7-C8-C9 -167°; C8-C9-C10-C11 140° | 0.00
- 2: C1-C2-O4-C5 178°; C2-O4-C5-C6 -161°; C6-C7-C8-C9 -134°; C8-C9-C10-C11 -143° | 1.92
- 3: C1-C2-O4-C5 -178°; C2-O4-C5-C6 94°; C6-C7-C8-C9 -160°; C8-C9-C10-C11 -40° | 2.53
- 4: C1-C2-O4-C5 180°; C2-O4-C5-C6 167°; C6-C7-C8-C9 130°; C8-C9-C10-C11 36° | 2.83
- 5: C1-C2-O4-C5 179°; C2-O4-C5-C6 -155°; C6-C7-C8-C9 -47°; C8-C9-C10-C11 147° | 2.83